# Calculated heats of reaction (isolated molecules, 298.15 K, ±3 kJ/mol)

| reaction | type | ΔH (kJ/mol) | Gibbs energy of reaction (kJ/mol) | log10 K |
| --- | --- | --- | --- | --- |
| CC(=N)c1ccccc1 + hydrogen, [H][H] = CC(N)c1ccccc1 | hydrogenation of the C=N bond | -79 | -43 | 7.6 |
| CC(=N)c1ccccc1 + methane, C = CC=N + toluene, Cc1ccccc1 | exchange of groups with methane | 37 | 25 | -4.3 |
| CC(=N)c1ccccc1 + chlorine, ClCl = CC(=N)c1cccc(Cl)c1 + hydrogen chloride, Cl | chlorination of the aromatic ring | -118 | -116 | 20.4 |
| CC(=N)c1ccccc1 + nitric acid, O[N+](=O)[O-] = CC(=N)c1cccc([N+](=O)[O-])c1 + water, O | nitration of the aromatic ring with nitric acid | -129 | -123 | 21.5 |